Bonds broken and formed, calculated (isolated molecules, 298.15 K, bond dissociation enthalpies in kJ/mol, machine-learned potential, ±2 kJ/mol)

CC#CCCO[N+](=O)[O-] + water (O) -> CC#CO + ethyl nitrate (CCO[N+](=O)[O-]): ΔH 82 kJ/mol
  broken: C-C in CC#CCCO[N+](=O)[O-] 521, O-H in water (O) 496
  formed: C-O in CC#CO 504, C-H in ethyl nitrate (CCO[N+](=O)[O-]) 431